A distorted molecule, computed positions (Å), relaxed positions (Å), forces (kJ/mol/Å, ±0.9) and work on the way back, half of force times distance (kJ/mol). Atoms in the order of the SMILES, hydrogens last

# C[S@@](=O)[C@@H](O)C(=O)Cc1ccco1

atom	x (Å)	y (Å)	z (Å)	x0 (Å)	y0 (Å)	z0 (Å)	Fx (kJ/mol/Å)	Fy (kJ/mol/Å)	Fz (kJ/mol/Å)	work (kJ/mol)
C1	-0.445	1.114	-2.915	-0.420	1.142	-2.991	233.7	292.2	-178.9	13.8
S2	-1.262	-0.083	-2.044	-1.303	-0.089	-2.032	-450.8	175.4	27.5	8.9
O3	-0.444	-1.241	-2.039	-0.431	-1.291	-1.971	241.1	-276.8	61.9	10.6
C4	-1.255	0.944	-0.442	-1.119	0.835	-0.428	928.7	-648.5	87.8	99.1
O5	-1.814	2.046	-0.540	-1.847	2.009	-0.535	-328.8	469.7	-42.2	-3.4
C6	-1.588	0.049	0.720	-1.661	-0.042	0.690	-501.5	102.3	177.3	11.0
O7	-2.687	0.307	1.317	-2.721	0.271	1.188	251.6	18.6	-162.9	5.9
C8	-0.916	-1.166	1.141	-0.878	-1.266	1.097	384.9	-210.2	-116.5	20.4
C9	0.598	-1.057	1.386	0.554	-0.964	1.349	-174.7	257.9	144.3	13.2
C10	1.664	-1.274	0.637	1.694	-1.233	0.667	232.1	189.2	359.4	12.8
C11	2.734	-0.658	1.421	2.755	-0.615	1.406	476.0	85.9	-116.5	7.7
C12	2.311	0.071	2.470	2.174	-0.014	2.471	-309.2	-125.1	68.3	26.5
O13	0.965	-0.212	2.449	0.827	-0.212	2.455	-265.2	-18.5	32.2	18.4
H14	-0.899	2.162	-2.804	-0.912	2.103	-2.868	47.0	-155.1	10.4	3.9
H15	0.645	1.138	-2.481	0.610	1.167	-2.639	-170.4	0.4	-110.4	11.7
H16	-0.487	0.891	-4.043	-0.458	0.819	-4.028	32.8	6.0	174.0	1.6
H17	0.016	1.052	-0.285	-0.052	1.026	-0.302	-276.5	-10.5	-45.7	9.9
H18	-2.603	1.884	-0.030	-2.635	1.871	0.014	-142.7	79.8	62.2	3.1
H19	-1.327	-1.746	1.923	-1.363	-1.695	1.972	-108.0	34.2	111.0	5.5
H20	-0.880	-1.921	0.333	-0.924	-1.972	0.266	-40.3	53.1	-31.9	0.6
H21	1.868	-1.836	-0.156	1.753	-1.783	-0.255	19.0	-197.9	-306.2	8.8
H22	3.859	-0.584	1.214	3.806	-0.621	1.175	-177.1	-65.8	-29.3	6.5
H23	2.459	0.592	3.460	2.553	0.557	3.297	98.3	-56.3	-175.7	19.9

Sum of the work: 316.5 kJ/mol. Energy above the relaxed shape: 319.3 kJ/mol